**Enthalpies of homolysis (computed, gas phase, 298.15 K, ±0.5 kcal/mol)**

CC(=O)OC(CO)C[Si](C)(C)C

| bond | radicals formed | enthalpy of homolysis (kcal/mol) |
| --- | --- | --- |
| O-H | CC(=O)OC(C[O])C[Si](C)(C)C + [H] | 106.1 |
| C-H | [CH2][Si](C)(C)CC(CO)OC(C)=O + [H] | 101.3 |
| C-O | C[C]=O + C[Si](C)(C)CC([O])CO | 100.2 |
| C-H | [CH2]C(=O)OC(CO)C[Si](C)(C)C + [H] | 98.7 |
| C-H | CC(=O)OC([CH][Si](C)(C)C)CO + [H] | 97.8 |
| C-H | CC(=O)O[C](CO)C[Si](C)(C)C + [H] | 96.4 |
| C-O | [CH2]C(C[Si](C)(C)C)OC(C)=O + [OH] | 95.8 |
| C-C | [CH3] + C[Si](C)(C)CC(CO)O[C]=O | 93.9 |
| C-Si | CC(=O)OC(CO)C[Si](C)C + [CH3] | 93.6 |
| C-Si | [CH2]C(CO)OC(C)=O + C[Si](C)C | 92.2 |
| C-H | CC(=O)OC([CH]O)C[Si](C)(C)C + [H] | 91.5 |
| C-O | CC([O])=O + C[Si](C)(C)C[CH]CO | 89.4 |
| C-C | CC(=O)O[CH]CO + [CH2][Si](C)(C)C | 88.5 |
| C-C | CC(=O)O[CH]C[Si](C)(C)C + [CH2]O | 85.2 |

NC(=O)CCc1cccc(S)c1

| bond | radicals formed | enthalpy of homolysis (kcal/mol) |
| --- | --- | --- |
| C-H | NC(=O)CCc1cc[c]c(S)c1 + [H] | 113.4 |
| C-H | NC(=O)CCc1[c]c(S)ccc1 + [H] | 113.3 |
| C-H | NC(=O)CCc1[c]ccc(S)c1 + [H] | 113.0 |
| N-H | [NH]C(=O)CCc1cccc(S)c1 + [H] | 112.5 |
| C-H | NC(=O)CCc1c[c]cc(S)c1 + [H] | 112.5 |
| C-C | [CH2]CC(N)=O + Sc1c[c]ccc1 | 104.2 |
| C-N | [NH2] + O=[C]CCc1cccc(S)c1 | 99.5 |
| C-H | NC(=O)[CH]Cc1cccc(S)c1 + [H] | 94.7 |
| C-C | N[C]=O + [CH2]Cc1cccc(S)c1 | 88.9 |
| C-H | NC(=O)C[CH]c1cccc(S)c1 + [H] | 88.8 |
| C-S | NC(=O)CCc1c[c]ccc1 + [SH] | 88.1 |
| S-H | NC(=O)CCc1cccc([S])c1 + [H] | 80.3 |
| C-C | [CH2]C(N)=O + [CH2]c1cccc(S)c1 | 75.6 |

C#CCC(CO)C(=O)NCC(C)=O

| bond | radicals formed | enthalpy of homolysis (kcal/mol) |
| --- | --- | --- |
| C-H | [C]#CCC(CO)C(=O)NCC(C)=O + [H] | 132.9 |
| C-C | [C]#C + [CH2]C(CO)C(=O)NCC(C)=O | 124.9 |
| N-H | C#CCC(CO)C(=O)[N]CC(C)=O + [H] | 111.3 |
| O-H | C#CCC(C[O])C(=O)NCC(C)=O + [H] | 107.7 |
| C-N | C#CCC([C]=O)CO + CC(=O)C[NH] | 101.3 |
| C-O | C#CCC([CH2])C(=O)NCC(C)=O + [OH] | 97.8 |
| C-H | C#CCC(CO)C(=O)NCC([CH2])=O + [H] | 96.3 |
| C-H | C#CC[C](CO)C(=O)NCC(C)=O + [H] | 96.1 |
| C-N | C#CCC(CO)C([NH])=O + [CH2]C(C)=O | 94.6 |
| C-H | C#CCC([CH]O)C(=O)NCC(C)=O + [H] | 94.0 |
| C-C | C#CC[CH]CO + CC(=O)CN[C]=O | 91.8 |
| C-H | C#C[CH]C(CO)C(=O)NCC(C)=O + [H] | 88.7 |
| C-C | C#CCC(CO)C(=O)NC[C]=O + [CH3] | 87.7 |
| C-C | C#CC[CH]C(=O)NCC(C)=O + [CH2]O | 84.7 |
| C-H | C#CCC(CO)C(=O)N[CH]C(C)=O + [H] | 82.0 |
| C-C | C#CCC(CO)C(=O)N[CH2] + C[C]=O | 79.0 |
| C-C | C#C[CH2] + CC(=O)CNC(=O)[CH]CO | 74.8 |